Computed positions (Å), a relaxed molecule. Atoms in the order of the SMILES, hydrogens last

CCOCOC[SiH3]

C1: at (1.368, 2.204, 0.190)
C2: at (-0.002, 1.628, -0.064)
O3: at (-0.179, 0.517, 0.811)
C4: at (-1.467, -0.027, 0.749)
O5: at (-1.715, -0.689, -0.451)
C6: at (-0.988, -1.914, -0.566)
Si7: at (0.897, -1.851, -0.373)
H8: at (1.463, 2.519, 1.227)
H9: at (1.539, 3.065, -0.455)
H10: at (2.137, 1.460, -0.017)
H11: at (-0.107, 1.301, -1.099)
H12: at (-0.783, 2.366, 0.140)
H13: at (-2.222, 0.759, 0.820)
H14: at (-1.539, -0.711, 1.598)
H15: at (-1.204, -2.285, -1.568)
H16: at (-1.399, -2.650, 0.137)
H17: at (1.347, -1.781, 1.027)
H18: at (1.361, -3.144, -0.931)
H19: at (1.488, -0.766, -1.177)